Enthalpies of isomers, computed (gas phase, 298.15 K):

**C6H13NO3S (±0.2 kcal/mol)**

isomer                           relative enthalpy (kcal/mol)
CS(=O)(=O)C[C@@H](CN)[C@@H]1CO1  0.0
CS(=O)(=O)C[C@@H](CN)[C@H]1CO1   0.6

**C16H12N4O2S (±1 kcal/mol)**

isomer                                         relative enthalpy (kcal/mol)
Nc1nc(C(=O)CSc2cccc3c2oc2ccccc23)n[nH]1        0.0
Cc1cc2c[nH]c(S(=O)(=O)c3cnc4ccccc4n3)c2cn1     20.1
O=C(Cc1ncccc1CC(=O)c1cnns1)c1cccnc1            30.5
C=C(C(C)=O)[C@@H](C(=O)c1ccsn1)c1cnnc2cnccc12  46.6
C#C[C@@]1(/N=N/c2ccnc(C(C)=O)n2)OCc2ccccc2S1   95.7

**C12H24N2O2 (±0.3 kcal/mol)**

isomer                               relative enthalpy (kcal/mol)
CO[C@@]12CCC[C@@H]1CCC[C@]2(CCO)NN   0.0
CO[C@@]12CCC[C@@H]1CCC[C@@]2(CCO)NN  2.2
CO[C@@]12CCC[C@H]1CCC[C@]2(CCO)NN    7.1
CO[C@@]12CCC[C@H]1CCC[C@@]2(CCO)NN   7.2

**C9H7BrN8O2S (±0.9 kcal/mol)**

isomer                                       relative enthalpy (kcal/mol)
Nc1onc(OCc2cnncn2)c1Sc1n[nH]c(Br)n1          0.0
S/C(=N\O[C@@H](Br)Nc1nnon1)c1ncnc2cc[nH]c12  13.3

**C8H11NO3 (±0.2 kcal/mol)**

isomer                                     relative enthalpy (kcal/mol)
O=[N+]([O-])[C@@H]1CCC=C[C@H]1[C@H]1CO1    0.0
O=[N+]([O-])[C@@H]1CCC=C[C@H]1[C@@H]1CO1   1.0
O=[N+]([O-])[C@@H]1CCC=C[C@@H]1[C@@H]1CO1  1.1
O=[N+]([O-])[C@@H]1CCC=C[C@@H]1[C@H]1CO1   2.1

**C13H25N (±0.2 kcal/mol)**

isomer                                  relative enthalpy (kcal/mol)
CC(C)(C)[C@@H]1CC[C@@]2(C)CNC[C@H]2C1   0.0
CC(C)(C)[C@@H]1CC[C@]2(C)CNC[C@@H]2C1   1.7
CC(C)(C)[C@@H]1CC[C@@]2(C)CNC[C@@H]2C1  2.4
CC(C)(C)[C@@H]1CC[C@]2(C)CNC[C@H]2C1    7.0